## Reaction energies (computed, isolated molecules, 298.15 K, machine-learned potential, ±0.7 kcal/mol)

reaction: type | ΔH (kcal/mol) | Gibbs energy of reaction (kcal/mol)
- CN(CCO)Cc1ccccc1 = C=CN(C)Cc1ccccc1 + water, O: reverse of the addition of water to the C=C bond | 4.9 | -6.5
- CN(Cc1ccccc1)C1CC=CCC1 = C=CN(C)Cc1ccccc1 + 1,3-butadiene, C=CC=C: reverse of the Diels-Alder reaction with 1,3-butadiene | 33.4 | 18.1
- C=CN(C)Cc1cccc([N+](=O)[O-])c1 + water, O = C=CN(C)Cc1ccccc1 + nitric acid, O[N+](=O)[O-]: reverse of the nitration of the aromatic ring with nitric acid | 30.5 | 28.8
- CN(CCCl)Cc1ccccc1 = C=CN(C)Cc1ccccc1 + hydrogen chloride, Cl: reverse of the addition of hydrogen chloride to the C=C bond | 8.5 | -2.4
- CN(CCO)Cc1ccco1 = C=CN(C)Cc1ccco1 + water, O: reverse of the addition of water to the C=C bond | 4.9 | -6.5
- CN(Cc1ccco1)C1CC=CCC1 = C=CN(C)Cc1ccco1 + 1,3-butadiene, C=CC=C: reverse of the Diels-Alder reaction with 1,3-butadiene | 33.6 | 18.1
- C=CN(CCl)Cc1ccco1 + hydrogen chloride, Cl = C=CN(C)Cc1ccco1 + chlorine, ClCl: reverse of the chlorination of a saturated carbon | 31.7 | 31.3
- C=CN(C)C + 2-methylfuran, Cc1ccco1 = C=CN(C)Cc1ccco1 + methane, C: reverse of the exchange of groups with methane | -2.7 | -0.4
- C=CN(C)C(Cl)c1cccs1 + hydrogen chloride, Cl = C=CN(C)Cc1cccs1 + chlorine, ClCl: reverse of the chlorination of a saturated carbon | 32.8 | 32.0
- CN(Cc1cccs1)C(Br)CBr = C=CN(C)Cc1cccs1 + bromine, BrBr: reverse of the addition of bromine to the C=C bond | 30.3 | 18.8
- CN(CCO)Cc1cccs1 = C=CN(C)Cc1cccs1 + water, O: reverse of the addition of water to the C=C bond | 5.7 | -5.5
- CN(CCCl)Cc1cccs1 = C=CN(C)Cc1cccs1 + hydrogen chloride, Cl: reverse of the addition of hydrogen chloride to the C=C bond | 9.3 | -0.9
- CC#CC=CN(C)CN + acetic acid, CC(=O)O = CC#CC=CN(C)CNC(C)=O + water, O: reverse of the hydrolysis of the C(=O)-N bond | -6.3 | -4.6
- CC#CC(Br)CN(C)CNC(C)=O = CC#CC=CN(C)CNC(C)=O + hydrogen bromide, Br: reverse of the addition of hydrogen bromide to the C=C bond | 3.3 | -7.3
- CC#CC(Br)C(Br)N(C)CNC(C)=O = CC#CC=CN(C)CNC(C)=O + bromine, BrBr: reverse of the addition of bromine to the C=C bond | 20.8 | 9.0
- ethane, CC + CC#CC=CN(C)CNC=O = CC#CC=CN(C)CNC(C)=O + methane, C: reverse of the exchange of groups with methane | -10.1 | -9.7
- CC#CCN(C)C=Cc1ccc(C)cc1Cl + hydrogen chloride, Cl = CC#CCN(C)C=Cc1ccc(C)cc1 + chlorine, ClCl: reverse of the chlorination of the aromatic ring | 30.1 | 29.2
- CC#CCN(C)C=Cc1ccc(C)cc1[N+](=O)[O-] + water, O = CC#CCN(C)C=Cc1ccc(C)cc1 + nitric acid, O[N+](=O)[O-]: reverse of the nitration of the aromatic ring with nitric acid | 29.3 | 27.4
- CC#CCN(C)CC(Br)c1ccc(C)cc1 = CC#CCN(C)C=Cc1ccc(C)cc1 + hydrogen bromide, Br: reverse of the addition of hydrogen bromide to the C=C bond | 9.5 | -1.9
- CC#CCN(C)C(Br)Cc1ccc(C)cc1 = CC#CCN(C)C=Cc1ccc(C)cc1 + hydrogen bromide, Br: reverse of the addition of hydrogen bromide to the C=C bond | 15.9 | 4.9
- CN(C=CC(=O)CCl)Cc1ccc(F)cc1 + hydrogen chloride, Cl = CC(=O)C=CN(C)Cc1ccc(F)cc1 + chlorine, ClCl: reverse of the chlorination of a saturated carbon | 26.3 | 25.4
- CC(=O)C(Br)CN(C)Cc1ccc(F)cc1 = CC(=O)C=CN(C)Cc1ccc(F)cc1 + hydrogen bromide, Br: reverse of the addition of hydrogen bromide to the C=C bond | 5.2 | -6.3
- CC(=O)C=CN(C)Cc1ccc(F)cc1[N+](=O)[O-] + water, O = CC(=O)C=CN(C)Cc1ccc(F)cc1 + nitric acid, O[N+](=O)[O-]: reverse of the nitration of the aromatic ring with nitric acid | 25.8 | 23.9
- CC(=O)CC(O)N(C)Cc1ccc(F)cc1 = CC(=O)C=CN(C)Cc1ccc(F)cc1 + water, O: reverse of the addition of water to the C=C bond | 3.6 | -9.2
- CN(C=CC1CO1)CCC(C)(O)O = CC(=O)CCN(C)C=CC1CO1 + water, O: reverse of the hydration of the carbonyl group | 6.8 | -6.1
- COC(C)(O)CCN(C)C=CC1CO1 = CC(=O)CCN(C)C=CC1CO1 + methanol, CO: reverse of the addition of methanol to the carbonyl group | 10.1 | -4.6
- 2-butanone, CCC(C)=O + CN(C)C=CC1CO1 = CC(=O)CCN(C)C=CC1CO1 + methane, C: reverse of the exchange of groups with methane | -4.1 | -1.2
- CC(=O)CCN(C)C=CC(O)CO = CC(=O)CCN(C)C=CC1CO1 + water, O: reverse of the opening of the epoxide with water | 21.2 | 10.2
- CC(=O)CCN(C)C=CN + 2 water, O = CC(=O)CCN(C)C=C[N+](=O)[O-] + 3 hydrogen, [H][H]: reverse of the reduction of the nitro group with hydrogen | 101.1 | 97.3
- CN(C=C[N+](=O)[O-])CCC(C)(O)C#N = CC(=O)CCN(C)C=C[N+](=O)[O-] + hydrogen cyanide, C#N: reverse of the addition of hydrogen cyanide to the carbonyl group | 9.1 | -3.0
- CC(O)CCN(C)C=C[N+](=O)[O-] = CC(=O)CCN(C)C=C[N+](=O)[O-] + hydrogen, [H][H]: reverse of the hydrogenation of the C=O bond | 13.9 | 4.6
- COC(C)(O)CCN(C)C=C[N+](=O)[O-] = CC(=O)CCN(C)C=C[N+](=O)[O-] + methanol, CO: reverse of the addition of methanol to the carbonyl group | 7.4 | -6.3